Effects of one substituent, calculated (gas phase, 298.15 K, machine-learned potential, ±2 kJ/mol):

Addition of hydrogen cyanide to the carbonyl group with C#N:

{"substituent": "amino", "molecule": "CC(=O)CN", "product": "CC(O)(C#N)CN", "reaction_enthalpy_kj_per_mol": -58}
{"substituent": "mercapto", "molecule": "CC(=O)CS", "product": "CC(O)(C#N)CS", "reaction_enthalpy_kj_per_mol": -56}
{"substituent": "cyclopropyl", "molecule": "CC(=O)CC1CC1", "product": "CC(O)(C#N)CC1CC1", "reaction_enthalpy_kj_per_mol": -52}
{"substituent": "phenoxy", "molecule": "CC(=O)COc1ccccc1", "product": "CC(O)(C#N)COc1ccccc1", "reaction_enthalpy_kj_per_mol": -51}
{"substituent": "allyl", "molecule": "C=CCCC(C)=O", "product": "C=CCCC(C)(O)C#N", "reaction_enthalpy_kj_per_mol": -50}
{"substituent": "fluoro", "molecule": "CC(=O)CF", "product": "CC(O)(C#N)CF", "reaction_enthalpy_kj_per_mol": -49}
{"substituent": "H", "molecule": "CC(C)=O", "product": "CC(C)(O)C#N", "reaction_enthalpy_kj_per_mol": -43}
{"substituent": "trimethylsilyl", "molecule": "CC(=O)C[Si](C)(C)C", "product": "CC(O)(C#N)C[Si](C)(C)C", "reaction_enthalpy_kj_per_mol": -29}

Bond dissociation enthalpy:

{"substituent": "bromo", "molecule": "[N-]=[N+]=NCCCBr", "product": "[N-]=[N+]=NC[CH]CBr + [H]", "bond_dissociation_enthalpy_kj_per_mol": 409}
{"substituent": "ethyl", "molecule": "CCCCCN=[N+]=[N-]", "product": "CCC[CH]CN=[N+]=[N-] + [H]", "bond_dissociation_enthalpy_kj_per_mol": 416}
{"substituent": "cyclopropyl", "molecule": "[N-]=[N+]=NCCCC1CC1", "product": "[N-]=[N+]=NC[CH]CC1CC1 + [H]", "bond_dissociation_enthalpy_kj_per_mol": 417}
{"substituent": "isopropyl", "molecule": "CC(C)CCCN=[N+]=[N-]", "product": "CC(C)C[CH]CN=[N+]=[N-] + [H]", "bond_dissociation_enthalpy_kj_per_mol": 417}
{"substituent": "H", "molecule": "CCCN=[N+]=[N-]", "product": "C[CH]CN=[N+]=[N-] + [H]", "bond_dissociation_enthalpy_kj_per_mol": 418}
{"substituent": "phenyl", "molecule": "[N-]=[N+]=NCCCc1ccccc1", "product": "[N-]=[N+]=NC[CH]Cc1ccccc1 + [H]", "bond_dissociation_enthalpy_kj_per_mol": 419}
{"substituent": "acetoxy", "molecule": "CC(=O)OCCCN=[N+]=[N-]", "product": "CC(=O)OC[CH]CN=[N+]=[N-] + [H]", "bond_dissociation_enthalpy_kj_per_mol": 424}
{"substituent": "methoxy", "molecule": "COCCCN=[N+]=[N-]", "product": "COC[CH]CN=[N+]=[N-] + [H]", "bond_dissociation_enthalpy_kj_per_mol": 429}

Deprotonation enthalpy:

{"substituent": "hydroxy", "molecule": "NCC(N)O", "product": "[NH-]C(O)CN", "deprotonation_enthalpy_kj_per_mol": 1587}
{"substituent": "methoxycarbonyl", "molecule": "COC(=O)C(N)CN", "product": "COC(=O)C([NH-])CN", "deprotonation_enthalpy_kj_per_mol": 1601}
{"substituent": "fluoromethyl", "molecule": "NCC(N)CF", "product": "[NH-]C(CN)CF", "deprotonation_enthalpy_kj_per_mol": 1603}
{"substituent": "propargyl", "molecule": "C#CCC(N)CN", "product": "C#CCC([NH-])CN", "deprotonation_enthalpy_kj_per_mol": 1607}
{"substituent": "2-oxopropyl", "molecule": "CC(=O)CC(N)CN", "product": "CC(=O)CC([NH-])CN", "deprotonation_enthalpy_kj_per_mol": 1608}
{"substituent": "propynyl", "molecule": "CC#CC(N)CN", "product": "CC#CC([NH-])CN", "deprotonation_enthalpy_kj_per_mol": 1617}
{"substituent": "methyl", "molecule": "CC(N)CN", "product": "CC([NH-])CN", "deprotonation_enthalpy_kj_per_mol": 1631}
{"substituent": "H", "molecule": "NCCN", "product": "[NH-]CCN", "deprotonation_enthalpy_kj_per_mol": 1641}